Relaxed molecules: calculated positions (Å); atoms in no particular order

21
C4H13BrOSi2
H 0.035 -1.259 1.404
H -1.380 1.293 2.338
C 0.548 -0.682 0.628
C -0.823 1.849 1.583
Si 1.802 -2.784 -0.457
H -2.657 -0.399 0.079
C 0.486 1.751 -1.196
H -1.862 -0.517 -1.491
C -2.075 0.155 -0.659
H -1.413 2.727 1.316
Si -0.488 0.798 0.076
H -2.696 0.971 -1.032
H 1.414 2.140 -0.772
H 3.138 -2.368 -0.003
Br 1.113 -4.290 1.013
H 1.811 -3.403 -1.783
H 1.506 -0.357 1.051
O 0.781 -1.528 -0.517
H 0.744 1.109 -2.038
H -0.086 2.596 -1.579
H 0.103 2.199 2.039

Bonds of each atom but hydrogen, with their lengths:
C3: H1 1.095, Si11 1.889, H17 1.097, O18 1.443
C4: H2 1.091, H10 1.091, Si11 1.868, H21 1.090
Si5: H14 1.471, Br15 2.214, H16 1.463, O18 1.620
C7: Si11 1.864, H13 1.092, H19 1.090, H20 1.090
C9: H6 1.091, H8 1.090, Si11 1.863, H12 1.091
Si11: C3 1.889, C4 1.868, C7 1.864, C9 1.863
Br15: Si5 2.214
O18: C3 1.443, Si5 1.620

SMILES: C[Si](C)(C)CO[SiH2]Br

Atoms in the order of the SMILES: C9, Si11, C7, C4, C3, O18, Si5, Br15

24
C9H11NO2S
O -3.607 2.449 1.073
H 1.183 2.058 0.449
C 2.875 -1.466 -0.147
C -0.105 -1.080 0.242
H 4.779 -0.528 0.320
H 0.210 -2.101 0.115
H -5.131 1.010 -0.941
C -1.446 -0.758 0.407
H -2.182 -1.552 0.417
C -4.071 0.767 -0.896
N 2.224 -0.286 0.110
H -3.906 -0.269 -1.189
C -1.841 0.565 0.563
O 2.316 -2.538 -0.258
C 0.441 1.269 0.430
H 4.841 -2.260 -0.078
S -3.559 0.991 0.813
H -3.493 1.448 -1.517
C 0.847 -0.056 0.253
H -1.231 2.602 0.740
H 2.803 0.532 0.174
C -0.899 1.584 0.588
C 4.369 -1.312 -0.314
H 4.585 -1.067 -1.353

Bonds of each atom but hydrogen, with their lengths:
O1: S17 1.482
C3: N11 1.372, O14 1.214, C23 1.511
C4: H6 1.076, C8 1.389, C19 1.398
C8: C4 1.389, H9 1.083, C13 1.389
C10: H7 1.088, H12 1.089, S17 1.798, H18 1.088
N11: C3 1.372, C19 1.403, H21 1.004
C13: C8 1.389, S17 1.788, C22 1.388
O14: C3 1.214
C15: H2 1.083, C19 1.397, C22 1.386
S17: O1 1.482, C10 1.798, C13 1.788
C19: C4 1.398, N11 1.403, C15 1.397
C22: C13 1.388, C15 1.386, H20 1.082
C23: C3 1.511, H5 1.088, H16 1.085, H24 1.089

Double bonds: O1=S17, C3=O14
Aromatic bonds: C4:C8, C4:C19, C8:C13, C13:C22, C15:C19, C15:C22

SMILES: CC(=O)Nc1ccc([S@](C)=O)cc1

Atoms in the order of the SMILES: C23, C3, O14, N11, C19, C15, C22, C13, S17, C10, O1, C8, C4

28
C11H14O2S
H 1.583 1.490 -0.534
H -0.764 -1.440 -0.693
C -2.123 2.647 -2.870
C -0.958 -0.753 0.136
C -0.355 -1.321 1.416
H -2.041 -0.671 0.234
H -1.891 3.010 -0.695
S -0.837 0.446 -2.976
H 1.413 -2.128 0.520
C 1.173 -1.409 1.307
O 2.339 -1.318 3.424
C -1.732 1.683 -3.753
H 1.580 0.633 1.802
C -0.362 0.616 -0.205
H -0.609 -0.672 2.259
H -1.918 1.632 -4.812
C 1.161 0.509 -0.310
H 1.834 -3.516 3.602
O 1.467 -3.265 2.746
H -0.770 -2.306 1.626
C -1.689 2.373 -1.543
H 2.853 -0.129 0.875
H -0.597 1.300 0.618
C 1.738 -1.949 2.594
C -0.975 1.211 -1.435
H 1.412 -0.141 -1.154
C 1.770 -0.049 0.970
H -2.697 3.516 -3.154

Bonds of each atom but hydrogen, with their lengths:
C3: C12 1.365, C21 1.423, H28 1.079
C4: H2 1.094, C5 1.525, H6 1.091, C14 1.532
C5: C4 1.525, C10 1.534, H15 1.094, H20 1.089
S8: C12 1.713, C25 1.726
C10: C5 1.534, H9 1.093, C24 1.506, C27 1.523
O11: C24 1.203
C12: C3 1.365, S8 1.713, H16 1.076
C14: C4 1.532, C17 1.530, H23 1.096, C25 1.498
C17: H1 1.091, C14 1.530, H26 1.094, C27 1.523
O19: H18 0.965, C24 1.352
C21: C3 1.423, H7 1.080, C25 1.368
C24: C10 1.506, O11 1.203, O19 1.352
C25: S8 1.726, C14 1.498, C21 1.368
C27: C10 1.523, H13 1.092, C17 1.523, H22 1.090

Double bond: O11=C24
Aromatic bonds: C3:C12, C3:C21, S8:C12, S8:C25, C21:C25

SMILES: O=C(O)[C@@H]1CC[C@@H](c2cccs2)CC1

Atoms in the order of the SMILES: O11, C24, O19, C10, C27, C17, C14, C25, C21, C3, C12, S8, C4, C5

26
C7H14N2O2S
O 0.494 1.550 1.344
H -0.755 -0.207 -2.049
H 1.012 -1.258 1.029
C -1.293 -0.146 -1.114
H -1.901 1.475 1.348
C -2.480 0.476 -1.083
O 1.367 1.597 -0.983
S 1.308 0.970 0.309
H -3.202 0.899 2.151
H -4.084 -0.110 0.200
C -3.352 0.698 0.119
C 0.743 -0.764 0.094
C 2.356 -2.377 -0.874
H -3.925 1.617 -0.045
H -1.165 -0.552 0.838
H 2.940 0.309 1.884
H 3.570 0.309 0.200
N -2.587 0.726 1.369
C 1.483 -1.387 -1.045
N -0.686 -0.787 -0.029
H 2.887 -2.807 -1.710
H 2.553 -2.791 0.107
C 2.958 0.830 0.930
H 3.307 1.851 1.063
H 1.304 -0.978 -2.030
H -2.853 0.854 -2.024

Bonds of each atom but hydrogen, with their lengths:
O1: S8 1.439
C4: H2 1.080, C6 1.340, N20 1.399
C6: C4 1.340, C11 1.501, H26 1.081
O7: S8 1.437
S8: O1 1.439, O7 1.437, C12 1.836, C23 1.769
C11: C6 1.501, H10 1.093, H14 1.095, N18 1.466
C12: H3 1.091, S8 1.836, C19 1.494, N20 1.434
C13: C19 1.331, H21 1.080, H22 1.083
N18: H5 1.016, H9 1.010, C11 1.466
C19: C12 1.494, C13 1.331, H25 1.081
N20: C4 1.399, C12 1.434, H15 1.018
C23: S8 1.769, H16 1.087, H17 1.086, H24 1.087

Double bonds: O1=S8, C4=C6, O7=S8, C13=C19

SMILES: C=C[C@H](N/C=C\CN)S(C)(=O)=O

Atoms in the order of the SMILES: C13, C19, C12, N20, C4, C6, C11, N18, S8, C23, O1, O7